Distorted molecules: calculated positions (Å) and forces (meV/Å, ±9); atoms in the order of the SMILES, hydrogens last

## CC(C)/C=C/C(=O)OCOC(F)(F)F

Energy above the relaxed shape: 306 meV

atom	x (Å)	y (Å)	z (Å)	Fx (meV/Å)	Fy (meV/Å)	Fz (meV/Å)
C1	1.920	3.030	-0.302	16	-26	-3
C2	2.068	1.605	-0.834	-26	12	-36
C3	2.661	1.615	-2.242	13	10	15
C4	0.739	0.924	-0.849	51	-18	50
C5	0.438	-0.185	-0.169	168	392	-225
C6	-0.909	-0.770	-0.262	249	2974	-2000
O7	-1.834	-0.352	-0.905	-541	711	-679
O8	-0.976	-1.816	0.437	-828	-5149	3370
C9	-2.239	-2.531	0.515	154	1061	-347
O10	-3.088	-1.937	1.484	295	-75	-257
C11	-2.991	-2.439	2.728	10	-34	186
F12	-3.344	-3.729	2.776	14	18	-26
F13	-3.803	-1.756	3.509	29	-15	-49
F14	-1.755	-2.363	3.223	-20	8	-53
H15	1.523	3.033	0.712	-2	8	-7
H16	1.242	3.603	-0.936	2	-2	6
H17	2.885	3.534	-0.297	0	12	3
H18	2.735	1.046	-0.173	11	1	7
H19	2.794	0.604	-2.624	0	-2	4
H20	2.004	2.151	-2.928	-6	5	-1
H21	3.629	2.115	-2.243	8	3	-5
H22	-0.039	1.370	-1.462	-15	-9	-2
H23	1.154	-0.689	0.465	13	9	3
H24	-2.747	-2.398	-0.432	-36	-62	8
H25	-2.062	-3.575	0.750	436	169	40

Bond to hydrogen, length, relaxed length, force on H away from its neighbour:
C1–H15 1.089 1.089 -6
C1–H16 1.091 1.091 -6
C1–H17 1.089 1.089 6
C2–H18 1.093 1.093 10
C3–H19 1.089 1.089 0
C3–H20 1.091 1.091 7
C3–H21 1.090 1.090 8
C4–H22 1.086 1.086 8
C5–H23 1.081 1.081 6
C9–H24 1.083 1.083 2
C9–H25 1.085 1.085 -83

## COC[C@H]1CC[C@@H]1C#N

Energy above the relaxed shape: 8166 meV

atom	x (Å)	y (Å)	z (Å)	Fx (meV/Å)	Fy (meV/Å)	Fz (meV/Å)
C1	-2.526	-1.819	0.557	-1609	32446	6728
O2	-1.034	-1.060	0.380	-3976	-6265	-684
C3	-1.240	0.216	0.510	4575	4418	-225
C4	0.251	0.633	0.223	-2425	6692	1818
C5	1.373	0.037	1.008	2793	8085	-76
C6	2.269	0.186	-0.278	-1423	-5267	1383
C7	0.885	0.269	-0.996	3549	1304	-4465
C8	0.997	1.148	-2.245	-2388	4974	-6406
N9	0.845	1.884	-3.292	1406	-5458	7766
H10	-2.666	-1.227	1.518	-485	-2533	-389
H11	-2.395	-2.563	0.395	4393	-27975	-5140
H12	-3.117	-1.191	-0.088	-334	-680	-851
H13	-1.349	0.597	1.522	-1036	-45	346
H14	-1.697	0.832	-0.254	-1477	-455	-216
H15	0.293	1.947	0.118	-54	-3429	1185
H16	1.186	-0.800	1.430	-1030	-6187	1851
H17	1.712	0.689	1.883	-343	-616	-1051
H18	2.722	1.085	-0.379	1577	2596	117
H19	2.985	-0.706	-0.361	-1059	1432	-673
H20	0.497	-0.600	-1.347	-652	-3036	-1017

Bond to hydrogen, length, relaxed length, force on H away from its neighbour:
C1–H10 1.137 1.094 -1587
C1–H11 0.773 1.086 28761
C1–H12 1.077 1.095 296
C3–H13 1.087 1.098 410
C3–H14 1.083 1.098 517
C4–H15 1.319 1.090 -3512
C5–H16 0.956 1.088 6437
C5–H17 1.143 1.086 -1258
C6–H18 1.012 1.087 3001
C6–H19 1.147 1.086 -1726
C7–H20 1.014 1.088 3202

## CC(=O)C[C@H](O)/C=C\C(=O)OC(F)(F)F

Energy above the relaxed shape: 4806 meV

atom	x (Å)	y (Å)	z (Å)	Fx (meV/Å)	Fy (meV/Å)	Fz (meV/Å)
C1	-0.430	-2.631	2.337	7058	-3192	2105
C2	0.825	-1.750	1.783	-4033	-1007	1459
O3	1.922	-2.223	1.609	-662	820	-69
C4	0.236	-0.286	1.500	11128	-5715	-3024
C5	1.512	0.201	0.513	-938	-48	1106
O6	2.720	0.345	1.324	-729	-2703	-1725
C7	1.207	1.550	0.170	-1915	4975	-2101
C8	0.255	2.082	-0.684	-1091	-3412	-560
C9	-0.628	1.015	-1.498	2452	7206	941
O10	-0.644	-0.121	-1.522	-477	-4186	33
O11	-1.333	1.879	-2.487	2560	-104	3395
C12	-2.051	1.252	-3.279	-6220	-1658	-6982
F13	-1.491	0.411	-4.247	-61	675	2502
F14	-3.180	0.539	-2.757	2776	1218	-433
F15	-2.645	2.207	-4.133	519	-966	1496
H16	-1.134	-2.762	1.658	-2843	-758	-3599
H17	-0.003	-3.745	2.759	-1200	3053	-1452
H18	-0.914	-2.221	3.139	-763	1572	2199
H19	-0.502	-0.325	0.938	-7250	-203	-4259
H20	0.402	0.286	2.228	202	4510	6112
H21	1.501	-0.418	-0.434	689	174	1388
H22	3.046	-0.595	1.272	-50	1298	659
H23	1.767	2.375	0.635	98	-791	163
H24	-0.037	3.115	-0.953	748	-760	645

Bond to hydrogen, length, relaxed length, force on H away from its neighbour:
C1–H16 0.987 1.090 4605
C1–H17 1.265 1.085 -3577
C1–H18 1.023 1.088 2716
C4–H19 0.928 1.090 8349
C4–H20 0.941 1.094 7509
C5–H21 1.131 1.092 -1264
O6–H22 0.996 0.965 -1275
C7–H23 1.100 1.083 -474
C8–H24 1.107 1.079 -1064

## CC(=O)c1cc([SiH3])n[nH]1

Energy above the relaxed shape: 459 meV

atom	x (Å)	y (Å)	z (Å)	Fx (meV/Å)	Fy (meV/Å)	Fz (meV/Å)
C1	0.268	2.292	-1.816	9	28	7
C2	0.071	2.172	-0.332	-1	-34	-145
O3	-0.019	3.137	0.402	8	-78	8
C4	-0.017	0.816	0.231	-194	2277	1722
C5	0.024	-0.429	-0.207	998	-2455	-7910
C6	-0.121	-1.333	0.783	-270	-911	2026
Si7	-0.149	-3.193	0.811	13	19	-103
N8	-0.260	-0.632	1.923	-109	266	830
N9	-0.195	0.645	1.561	-115	287	916
H10	0.302	3.342	-2.090	1	-9	3
H11	-0.546	1.796	-2.343	-2	-12	3
H12	1.196	1.802	-2.109	-2	-10	-2
H13	0.169	-0.713	-1.347	-325	646	2568
H14	-1.436	-3.688	1.329	0	22	6
H15	0.030	-3.654	-0.580	-1	-5	14
H16	0.946	-3.718	1.646	-2	21	4
H17	-0.274	1.384	2.240	-9	-54	51

Bond to hydrogen, length, relaxed length, force on H away from its neighbour:
C1–H10 1.086 1.086 -9
C1–H11 1.089 1.089 6
C1–H12 1.090 1.090 3
C5–H13 1.184 1.076 -2668
Si7–H14 1.473 1.473 -5
Si7–H15 1.476 1.476 -12
Si7–H16 1.474 1.474 -7
N9–H17 1.007 1.007 -5

## Nc1ccc([C@H]2C[C@H]2/C=C\[SiH3])cc1

Energy above the relaxed shape: 346 meV

atom	x (Å)	y (Å)	z (Å)	Fx (meV/Å)	Fy (meV/Å)	Fz (meV/Å)
N1	1.877	-4.232	-0.373	260	-593	-1001
C2	1.658	-2.887	-0.273	-250	1418	1249
C3	1.021	-2.321	0.858	77	-1272	-224
C4	0.787	-0.973	0.929	-893	1006	1122
C5	1.174	-0.081	-0.065	473	-1263	-717
C6	0.940	1.346	0.034	-1869	1858	-394
C7	0.500	2.181	-1.143	-206	289	418
C8	-0.544	1.951	-0.029	1676	-2008	-1696
C9	-1.629	1.007	-0.313	-349	-481	-3
C10	-2.858	1.058	0.226	1259	2114	982
Si11	-3.359	2.405	1.435	-149	-200	-145
C12	1.825	-0.641	-1.170	-148	560	262
C13	2.069	-1.995	-1.253	635	-1050	-1519
H14	1.854	-4.773	0.454	-114	-233	763
H15	2.653	-4.491	-0.957	-53	-14	-73
H16	0.688	-2.983	1.662	93	266	-247
H17	0.225	-0.561	1.792	490	-386	-538
H18	1.497	1.881	0.766	513	253	444
H19	0.872	3.213	-1.276	-115	-788	193
H20	0.326	1.646	-2.079	-40	193	331
H21	-0.759	2.730	0.636	-75	1045	757
H22	-1.424	0.164	-0.975	278	274	-44
H23	-3.579	0.361	-0.027	-1164	-1435	-565
H24	-3.277	3.766	0.841	83	-146	76
H25	-2.558	2.383	2.688	6	25	-181
H26	-4.765	2.164	1.806	-54	35	48
H27	2.148	0.017	-1.963	69	-29	-117
H28	2.574	-2.426	-2.154	-431	565	819

Bond to hydrogen, length, relaxed length, force on H away from its neighbour:
N1–H14 0.989 1.007 769
N1–H15 1.005 1.007 5
C3–H16 1.093 1.082 -371
C4–H17 1.109 1.083 -810
C6–H18 1.064 1.083 701
C7–H19 1.105 1.080 -798
C7–H20 1.092 1.080 -372
C8–H21 1.047 1.082 1274
C9–H22 1.091 1.086 -133
C10–H23 1.034 1.085 1917
Si11–H24 1.487 1.479 -159
Si11–H25 1.487 1.479 -150
Si11–H26 1.474 1.476 58
C12–H27 1.080 1.082 89
C13–H28 1.119 1.083 -1071

## C=NC(=O)COC(F)(F)F

Energy above the relaxed shape: 166 meV

atom	x (Å)	y (Å)	z (Å)	Fx (meV/Å)	Fy (meV/Å)	Fz (meV/Å)
C1	0.240	-0.367	-2.277	1294	911	-1932
N2	-0.416	0.499	-1.622	147	-69	-156
C3	-1.229	0.077	-0.564	-24	-26	9
O4	-2.214	-0.604	-0.705	8	7	0
C5	-0.893	0.688	0.785	-5	15	-4
O6	0.500	0.952	0.959	-23	-14	-8
C7	1.209	-0.088	1.417	19	16	16
F8	1.042	-1.189	0.666	-1	0	-2
F9	2.484	0.238	1.404	-4	-11	5
F10	0.870	-0.429	2.664	4	0	-16
H11	0.244	-1.423	-2.013	60	5	-78
H12	0.882	-0.013	-3.217	-1484	-829	2163
H13	-1.384	1.655	0.852	9	-6	-3
H14	-1.276	0.036	1.566	-1	1	6

Bond to hydrogen, length, relaxed length, force on H away from its neighbour:
C1–H11 1.089 1.089 -24
C1–H12 1.192 1.083 -2751
C5–H13 1.087 1.087 -10
C5–H14 1.087 1.087 4